## Computed tautomeric equilibria (isolated molecules, 298.15 K, ±0.5 kcal/mol)

tautomer A: tautomer B; ΔH (A to B) (kcal/mol); ΔG (A to B) (kcal/mol); B at equilibrium (%)
CC(C)(C)CC(=O)C=C[Si](C)(C)C: CC(C)(C)C=C(O)C=C[Si](C)(C)C; 8.6; 8.2; <1
CC#CC(CSC)OC(C)=O: C=C(O)OC(C#CC)CSC; 27.2; 27.3; <1